## Computed reaction thermochemistry (isolated molecules, 298.15 K, ±0.9 kcal/mol)

reaction                                                                                              heat of reaction (kcal/mol)
O=C(O)Cc1cc(Cc2ccccc2)on1 + ClCl (chlorine) ⇌ O=C(O)Cc1cc(Cc2ccc(Cl)cc2)on1 + Cl (hydrogen chloride)  -29.2
O=C(O)Cc1cc(Cc2ccccc2)on1 + C (methane) ⇌ Cc1cc(CC(=O)O)no1 + Cc1ccccc1 (toluene)                     2.2
O=C(O)Cc1cc(Cc2ccccc2)on1 + CO (methanol) ⇌ COC(=O)Cc1cc(Cc2ccccc2)on1 + O (water)                    -5.0
O=C(O)Cc1cc(Cc2ccccc2)on1 ⇌ Cc1cc(Cc2ccccc2)on1 + O=C=O (carbon dioxide)                              -8.9